## Torsional energies of C=C(C)C#CCC(F)F (calculated, isolated molecules, the rest relaxed at each angle, atoms numbered as in the SMILES, hydrogens last, ±0.004 eV)

| C5-C6-C7-F8 angle (degrees) | relative energy (eV) |
| --- | --- |
| -150 | 0.055 |
| -120 | 0.123 |
| -90 | 0.050 |
| -60 | 0.009 |
| -30 | 0.122 |
| 0 | 0.213 |
| 30 | 0.122 |
| 60 | 0.009 |
| 90 | 0.050 |
| 120 | 0.123 |
| 150 | 0.055 |
| 180 | 0.000 |